Reaction enthalpies from bond strengths, calculated (gas phase, 298.15 K, bond dissociation enthalpies in kcal/mol, ±0.5 kcal/mol):

NCCCc1ccncc1 + hydrogen bromide, Br → BrCCCc1ccncc1 + ammonia, N; broken C-N in NCCCc1ccncc1 86.3, Br-H in hydrogen bromide, Br 87.2; formed C-Br in BrCCCc1ccncc1 72.1, N-H in ammonia, N 107.2; ΔH 173.5 - 179.3 = -5.8 kcal/mol